Calculated torsional energies (gas phase, the rest relaxed at each angle, atoms numbered as in the SMILES, hydrogens last, from a machine-learned potential, ±0.004 eV)

CS(=O)(=O)CC#N:

{"c1_s2_c5_c6_angle_degrees": 0, "torsional_energy_ev": 0.099}
{"c1_s2_c5_c6_angle_degrees": 15, "torsional_energy_ev": 0.082}
{"c1_s2_c5_c6_angle_degrees": 30, "torsional_energy_ev": 0.043}
{"c1_s2_c5_c6_angle_degrees": 45, "torsional_energy_ev": 0.007}
{"c1_s2_c5_c6_angle_degrees": 60, "torsional_energy_ev": 0.000}
{"c1_s2_c5_c6_angle_degrees": 75, "torsional_energy_ev": 0.030}
{"c1_s2_c5_c6_angle_degrees": 90, "torsional_energy_ev": 0.088}
{"c1_s2_c5_c6_angle_degrees": 105, "torsional_energy_ev": 0.150}
{"c1_s2_c5_c6_angle_degrees": 120, "torsional_energy_ev": 0.189}
{"c1_s2_c5_c6_angle_degrees": 135, "torsional_energy_ev": 0.187}
{"c1_s2_c5_c6_angle_degrees": 150, "torsional_energy_ev": 0.156}
{"c1_s2_c5_c6_angle_degrees": 165, "torsional_energy_ev": 0.124}
{"c1_s2_c5_c6_angle_degrees": 180, "torsional_energy_ev": 0.111}
{"c1_s2_c5_c6_angle_degrees": 195, "torsional_energy_ev": 0.124}
{"c1_s2_c5_c6_angle_degrees": 210, "torsional_energy_ev": 0.156}
{"c1_s2_c5_c6_angle_degrees": 225, "torsional_energy_ev": 0.187}
{"c1_s2_c5_c6_angle_degrees": 240, "torsional_energy_ev": 0.189}
{"c1_s2_c5_c6_angle_degrees": 255, "torsional_energy_ev": 0.150}
{"c1_s2_c5_c6_angle_degrees": 270, "torsional_energy_ev": 0.088}
{"c1_s2_c5_c6_angle_degrees": 285, "torsional_energy_ev": 0.030}
{"c1_s2_c5_c6_angle_degrees": 300, "torsional_energy_ev": 0.000}
{"c1_s2_c5_c6_angle_degrees": 315, "torsional_energy_ev": 0.007}
{"c1_s2_c5_c6_angle_degrees": 330, "torsional_energy_ev": 0.043}
{"c1_s2_c5_c6_angle_degrees": 345, "torsional_energy_ev": 0.082}

COC(=O)C1=CC(=O)OC1=O:

{"o2_c3_c5_c6_angle_degrees": 0, "torsional_energy_ev": 0.037}
{"o2_c3_c5_c6_angle_degrees": 15, "torsional_energy_ev": 0.038}
{"o2_c3_c5_c6_angle_degrees": 30, "torsional_energy_ev": 0.043}
{"o2_c3_c5_c6_angle_degrees": 45, "torsional_energy_ev": 0.056}
{"o2_c3_c5_c6_angle_degrees": 60, "torsional_energy_ev": 0.074}
{"o2_c3_c5_c6_angle_degrees": 75, "torsional_energy_ev": 0.090}
{"o2_c3_c5_c6_angle_degrees": 90, "torsional_energy_ev": 0.093}
{"o2_c3_c5_c6_angle_degrees": 105, "torsional_energy_ev": 0.080}
{"o2_c3_c5_c6_angle_degrees": 120, "torsional_energy_ev": 0.057}
{"o2_c3_c5_c6_angle_degrees": 135, "torsional_energy_ev": 0.032}
{"o2_c3_c5_c6_angle_degrees": 150, "torsional_energy_ev": 0.013}
{"o2_c3_c5_c6_angle_degrees": 165, "torsional_energy_ev": 0.003}
{"o2_c3_c5_c6_angle_degrees": 180, "torsional_energy_ev": 0.000}
{"o2_c3_c5_c6_angle_degrees": 195, "torsional_energy_ev": 0.003}
{"o2_c3_c5_c6_angle_degrees": 210, "torsional_energy_ev": 0.013}
{"o2_c3_c5_c6_angle_degrees": 225, "torsional_energy_ev": 0.032}
{"o2_c3_c5_c6_angle_degrees": 240, "torsional_energy_ev": 0.057}
{"o2_c3_c5_c6_angle_degrees": 255, "torsional_energy_ev": 0.080}
{"o2_c3_c5_c6_angle_degrees": 270, "torsional_energy_ev": 0.093}
{"o2_c3_c5_c6_angle_degrees": 285, "torsional_energy_ev": 0.090}
{"o2_c3_c5_c6_angle_degrees": 300, "torsional_energy_ev": 0.074}
{"o2_c3_c5_c6_angle_degrees": 315, "torsional_energy_ev": 0.056}
{"o2_c3_c5_c6_angle_degrees": 330, "torsional_energy_ev": 0.043}
{"o2_c3_c5_c6_angle_degrees": 345, "torsional_energy_ev": 0.038}

C[S@@](=O)[C@@H]1CCC(=O)N1:

{"c1_s2_c4_c5_angle_degrees": 0, "torsional_energy_ev": 0.279}
{"c1_s2_c4_c5_angle_degrees": 15, "torsional_energy_ev": 0.222}
{"c1_s2_c4_c5_angle_degrees": 30, "torsional_energy_ev": 0.119}
{"c1_s2_c4_c5_angle_degrees": 45, "torsional_energy_ev": 0.027}
{"c1_s2_c4_c5_angle_degrees": 60, "torsional_energy_ev": 0.000}
{"c1_s2_c4_c5_angle_degrees": 75, "torsional_energy_ev": 0.038}
{"c1_s2_c4_c5_angle_degrees": 90, "torsional_energy_ev": 0.108}
{"c1_s2_c4_c5_angle_degrees": 105, "torsional_energy_ev": 0.174}
{"c1_s2_c4_c5_angle_degrees": 120, "torsional_energy_ev": 0.201}
{"c1_s2_c4_c5_angle_degrees": 135, "torsional_energy_ev": 0.172}
{"c1_s2_c4_c5_angle_degrees": 150, "torsional_energy_ev": 0.107}
{"c1_s2_c4_c5_angle_degrees": 165, "torsional_energy_ev": 0.046}
{"c1_s2_c4_c5_angle_degrees": 180, "torsional_energy_ev": 0.024}
{"c1_s2_c4_c5_angle_degrees": 195, "torsional_energy_ev": 0.047}
{"c1_s2_c4_c5_angle_degrees": 210, "torsional_energy_ev": 0.100}
{"c1_s2_c4_c5_angle_degrees": 225, "torsional_energy_ev": 0.145}
{"c1_s2_c4_c5_angle_degrees": 240, "torsional_energy_ev": 0.149}
{"c1_s2_c4_c5_angle_degrees": 255, "torsional_energy_ev": 0.109}
{"c1_s2_c4_c5_angle_degrees": 270, "torsional_energy_ev": 0.053}
{"c1_s2_c4_c5_angle_degrees": 285, "torsional_energy_ev": 0.031}
{"c1_s2_c4_c5_angle_degrees": 300, "torsional_energy_ev": 0.076}
{"c1_s2_c4_c5_angle_degrees": 315, "torsional_energy_ev": 0.152}
{"c1_s2_c4_c5_angle_degrees": 330, "torsional_energy_ev": 0.227}
{"c1_s2_c4_c5_angle_degrees": 345, "torsional_energy_ev": 0.276}

c1csc(-c2ccno2)c1:

{"s3_c4_c5_c6_angle_degrees": 0, "torsional_energy_ev": 0.000}
{"s3_c4_c5_c6_angle_degrees": 15, "torsional_energy_ev": 0.005}
{"s3_c4_c5_c6_angle_degrees": 30, "torsional_energy_ev": 0.023}
{"s3_c4_c5_c6_angle_degrees": 45, "torsional_energy_ev": 0.055}
{"s3_c4_c5_c6_angle_degrees": 60, "torsional_energy_ev": 0.097}
{"s3_c4_c5_c6_angle_degrees": 75, "torsional_energy_ev": 0.136}
{"s3_c4_c5_c6_angle_degrees": 90, "torsional_energy_ev": 0.151}
{"s3_c4_c5_c6_angle_degrees": 105, "torsional_energy_ev": 0.135}
{"s3_c4_c5_c6_angle_degrees": 120, "torsional_energy_ev": 0.098}
{"s3_c4_c5_c6_angle_degrees": 135, "torsional_energy_ev": 0.060}
{"s3_c4_c5_c6_angle_degrees": 150, "torsional_energy_ev": 0.034}
{"s3_c4_c5_c6_angle_degrees": 165, "torsional_energy_ev": 0.020}
{"s3_c4_c5_c6_angle_degrees": 180, "torsional_energy_ev": 0.017}
{"s3_c4_c5_c6_angle_degrees": 195, "torsional_energy_ev": 0.020}
{"s3_c4_c5_c6_angle_degrees": 210, "torsional_energy_ev": 0.034}
{"s3_c4_c5_c6_angle_degrees": 225, "torsional_energy_ev": 0.060}
{"s3_c4_c5_c6_angle_degrees": 240, "torsional_energy_ev": 0.098}
{"s3_c4_c5_c6_angle_degrees": 255, "torsional_energy_ev": 0.135}
{"s3_c4_c5_c6_angle_degrees": 270, "torsional_energy_ev": 0.151}
{"s3_c4_c5_c6_angle_degrees": 285, "torsional_energy_ev": 0.136}
{"s3_c4_c5_c6_angle_degrees": 300, "torsional_energy_ev": 0.097}
{"s3_c4_c5_c6_angle_degrees": 315, "torsional_energy_ev": 0.055}
{"s3_c4_c5_c6_angle_degrees": 330, "torsional_energy_ev": 0.023}
{"s3_c4_c5_c6_angle_degrees": 345, "torsional_energy_ev": 0.005}

CN(C)c1cccc2ccccc12:

{"c1_n2_c4_c5_angle_degrees": 0, "torsional_energy_ev": 0.055}
{"c1_n2_c4_c5_angle_degrees": 15, "torsional_energy_ev": 0.002}
{"c1_n2_c4_c5_angle_degrees": 30, "torsional_energy_ev": 0.011}
{"c1_n2_c4_c5_angle_degrees": 45, "torsional_energy_ev": 0.056}
{"c1_n2_c4_c5_angle_degrees": 60, "torsional_energy_ev": 0.087}
{"c1_n2_c4_c5_angle_degrees": 75, "torsional_energy_ev": 0.076}
{"c1_n2_c4_c5_angle_degrees": 90, "torsional_energy_ev": 0.032}
{"c1_n2_c4_c5_angle_degrees": 105, "torsional_energy_ev": 0.000}
{"c1_n2_c4_c5_angle_degrees": 120, "torsional_energy_ev": 0.017}
{"c1_n2_c4_c5_angle_degrees": 135, "torsional_energy_ev": 0.088}
{"c1_n2_c4_c5_angle_degrees": 150, "torsional_energy_ev": 0.189}
{"c1_n2_c4_c5_angle_degrees": 165, "torsional_energy_ev": 0.290}
{"c1_n2_c4_c5_angle_degrees": 180, "torsional_energy_ev": 0.366}
{"c1_n2_c4_c5_angle_degrees": 195, "torsional_energy_ev": 0.290}
{"c1_n2_c4_c5_angle_degrees": 210, "torsional_energy_ev": 0.189}
{"c1_n2_c4_c5_angle_degrees": 225, "torsional_energy_ev": 0.088}
{"c1_n2_c4_c5_angle_degrees": 240, "torsional_energy_ev": 0.017}
{"c1_n2_c4_c5_angle_degrees": 255, "torsional_energy_ev": 0.000}
{"c1_n2_c4_c5_angle_degrees": 270, "torsional_energy_ev": 0.032}
{"c1_n2_c4_c5_angle_degrees": 285, "torsional_energy_ev": 0.076}
{"c1_n2_c4_c5_angle_degrees": 300, "torsional_energy_ev": 0.087}
{"c1_n2_c4_c5_angle_degrees": 315, "torsional_energy_ev": 0.056}
{"c1_n2_c4_c5_angle_degrees": 330, "torsional_energy_ev": 0.011}
{"c1_n2_c4_c5_angle_degrees": 345, "torsional_energy_ev": 0.002}